Enthalpies of isomers, calculated (gas phase, 298.15 K)

C17H32N4O (±0.3 kcal/mol):

isomer: relative enthalpy (kcal/mol)
- C[C@@H](CC#CN(C)C)N(C)[C@@H]1C[C@H](CO)[C@@]2(C)CNC[C@@H]2N1: 0.4
- C[C@@H](CC#CN(C)C)N(C)[C@@H]1C[C@@H](CO)[C@]2(C)CNC[C@@H]2N1: 0.8
- C[C@@H](CC#CN(C)C)N(C)[C@@H]1C[C@@H](CO)[C@]2(C)CNC[C@H]2N1: 2.7
- C[C@@H](CC#CN(C)C)N(C)[C@@H]1C[C@H](CO)[C@@]2(C)CNC[C@H]2N1: 0.0

C10H18N2S (±0.2 kcal/mol):

- C1C[C@@H]2NC[C@@H]3CSC[C@@H]3[C@H]2CN1: 4.4
- C1C[C@@H]2NC[C@H]3CSC[C@@H]3[C@@H]2CN1: 1.1
- C1C[C@@H]2NC[C@@H]3CSC[C@H]3[C@H]2CN1: 7.3
- C1C[C@@H]2NC[C@@H]3CSC[C@H]3[C@@H]2CN1: 0.0

C10H19PS2 (±0.2 kcal/mol):

- CP(C)[C@@]12CCCS[C@H]1CCCS2: 0.0
- CP(C)[C@@]12CCCS[C@@H]1CCCS2: 2.4

C7H6N4OS (±0.6 kcal/mol):

- c1cc(COc2nnns2)ccn1: 51.8
- O=C(Nc1ccns1)c1cc[nH]n1: 10.5
- O=C(Nc1cccs1)c1nc[nH]n1: 9.5
- CSc1nc(C#N)cc(C(N)=O)n1: 0.0
- Nc1nnc2c(S)ccnc2c1O: 13.9
- O[C@@H](c1cccnc1)c1nnsn1: 33.3
- CSc1nnc2cncnc2c1O: 30.2
- O=C(Cn1ccnc1)c1ncns1: 19.9

C10H10ClN7O2 (±0.9 kcal/mol):

- NC(=O)[C@@H](CNc1nc[nH]n1)Oc1c[nH]c(C#CCl)n1: 0.0
- O=C[C@@H](C[C@@](Cl)(/C=N/O)n1ccnn1)c1ccnnn1: 70.3

C7H9NO (±0.4 kcal/mol):

- C#C[C@@H]1CC(=O)N(C)C1: 39.7
- COc1ncccc1C: 11.4
- CNc1cccc(O)c1: 11.2
- OCNc1ccccc1: 11.8
- N[C@@H](O)c1ccccc1: 7.4
- C#CC[C@@H]1CCC(=O)N1: 34.3
- C#C[C@@H]1CCNC(=O)C1: 36.0
- CCc1ccnc(O)c1: 0.0
- C=C/C=C(\N)C(=O)C=C: 40.8
- C#CN1C[C@@H](C)CC1=O: 44.2
- CCc1cc[nH]c(=O)c1: 0.5
- C#CN1CCCCC1=O: 46.5